Computed bond strengths (isolated molecules, 298.15 K, machine-learned potential, ±0.5 kcal/mol):

CCCC=CC(=O)CS(C)(=O)=O:

bond: radicals formed | bond dissociation enthalpy (kcal/mol)
C-S: [CH2]C(=O)C=CCCC + C[S](=O)=O | 66.0
C-C: ethyl radical, [CH2]C + [CH2]C=CC(=O)CS(C)(=O)=O | 72.3
C-S: CCCC=CC(=O)C[S](=O)=O + methyl radical, [CH3] | 74.3
C-H: CC[CH]C=CC(=O)CS(C)(=O)=O + hydrogen atom, [H] | 82.8
C-C: CCCC=C[C]=O + [CH2]S(C)(=O)=O | 86.0
C-C: methyl radical, [CH3] + [CH2]CC=CC(=O)CS(C)(=O)=O | 90.7
C-H: C[CH]CC=CC(=O)CS(C)(=O)=O + hydrogen atom, [H] | 99.1
C-H: CCCC=CC(=O)[CH]S(C)(=O)=O + hydrogen atom, [H] | 99.9
C-C: [CH]=CCCC + CS(=O)(=O)C[C]=O | 101.2
C-H: [CH2]CCC=CC(=O)CS(C)(=O)=O + hydrogen atom, [H] | 102.0
C-C: [CH2]CC + [CH]=CC(=O)CS(C)(=O)=O | 103.1
C-H: [CH2]S(=O)(=O)CC(=O)C=CCCC + hydrogen atom, [H] | 104.6
C-H: CCC[C]=CC(=O)CS(C)(=O)=O + hydrogen atom, [H] | 107.0
C-H: CCCC=[C]C(=O)CS(C)(=O)=O + hydrogen atom, [H] | 109.0

CCCC=CC(=O)C[N+](=O)[O-]:

C-N: [CH2]C(=O)C=CCCC + O=[N+][O-] | 51.7
C-C: ethyl radical, [CH2]C + [CH2]C=CC(=O)C[N+](=O)[O-] | 71.5
C-C: CCCC=C[C]=O + [CH2][N+](=O)[O-] | 79.8
C-H: CC[CH]C=CC(=O)C[N+](=O)[O-] + hydrogen atom, [H] | 81.7
C-C: methyl radical, [CH3] + [CH2]CC=CC(=O)C[N+](=O)[O-] | 90.8
C-H: CCCC=CC(=O)[CH][N+](=O)[O-] + hydrogen atom, [H] | 97.8
C-C: [CH]=CCCC + O=[C]C[N+](=O)[O-] | 99.3
C-H: C[CH]CC=CC(=O)C[N+](=O)[O-] + hydrogen atom, [H] | 99.6
C-H: [CH2]CCC=CC(=O)C[N+](=O)[O-] + hydrogen atom, [H] | 102.1
C-C: [CH2]CC + [CH]=CC(=O)C[N+](=O)[O-] | 102.4
C-H: CCC[C]=CC(=O)C[N+](=O)[O-] + hydrogen atom, [H] | 106.8
C-H: CCCC=[C]C(=O)C[N+](=O)[O-] + hydrogen atom, [H] | 107.9